# Tautomers (computed, gas phase, 298.15 K, ±0.03 eV)

tautomer A,tautomer B,ΔH (A to B) (eV),ΔG (A to B) (eV)
C=Cc1ccc2cccc(OC(=C)O)c2c1,C=Cc1ccc2cccc(OC(C)=O)c2c1,-1.035,-1.060
CC=c1ccc2c(c1)C(=S)C=CC=2,C=Cc1ccc2cccc(S)c2c1,-0.941,-0.928
C=Cc1cccc2ccc(C(=C)O)cc12,C=Cc1cccc2ccc(C(C)=O)cc12,-0.533,-0.550
CC=c1cccc2c1=CC(=N)C=C2,C=Cc1cccc2ccc(N)cc12,-1.234,-1.195
C=Cc1cccc2ccc(N=C(C)O)cc12,C=Cc1cccc2ccc(NC(C)=O)cc12,-0.435,-0.458
CC=c1cccc2c1=CC(=NC(C)=O)C=C2,C=Cc1cccc2ccc(NC(C)=O)cc12,-1.435,-1.407
C=Cc1cccc2ccc(NC(=C)O)cc12,C=Cc1cccc2ccc(NC(C)=O)cc12,-1.048,-1.074
C=C(O)N=C1C=Cc2cccc(=CC)c2=C1,C=Cc1cccc2ccc(NC(C)=O)cc12,-2.130,-2.128
CC=c1cccc2c1=CC(=O)C=C2,C=Cc1cccc2ccc(O)cc12,-0.920,-0.875
C=Cc1cccc2c1CC(=O)C=C2,C=Cc1cccc2ccc(O)cc12,-0.366,-0.338